Electron affinities of radicals (calculated, gas phase, 298.15 K, machine-learned potential, ±0.02 eV)

radical: anion; electron affinity (eV)
[CH2]C(=O)NCC(=O)CC(C)(C)C: [CH2-]C(=O)NCC(=O)CC(C)(C)C; 1.823
CC(=O)N[CH]C(=O)CC(C)(C)C: CC(=O)N[CH-]C(=O)CC(C)(C)C; 1.920
[CH2]C(=O)OCC(=O)N=C: C=NC(=O)COC([CH2-])=O; 2.280
C=NC(=O)[CH]OC(C)=O: C=NC(=O)[CH-]OC(C)=O; 2.331
CC(=O)NCC(=O)[CH]C(C)(C)C: CC(=O)NCC(=O)[CH-]C(C)(C)C; 2.337
C=C(C1(C)CCC([O])(C(C)(C)Br)C1)[Si](C)(C)C: C=C(C1(C)CCC([O-])(C(C)(C)Br)C1)[Si](C)(C)C; 2.662
CC(=O)[N]CC(=O)CC(C)(C)C: CC(=O)[N-]CC(=O)CC(C)(C)C; 3.100
C#CC[N]C(=O)c1cccc(OC)c1: C#CC[N-]C(=O)c1cccc(OC)c1; 3.203
[C]#CCNC(=O)c1cccc(OC)c1: [C-]#CCNC(=O)c1cccc(OC)c1; 3.505